One bond to hydrogen stretched or pressed: calculated positions (Å) and forces (eV/Å, ±0.009); atoms in the order of the SMILES, hydrogens last

molecule,bond,relaxed length (Å),length (Å),"force on H, away from its neighbour (eV/Å)",energy above the relaxed shape (eV)
COC(=O)C1=CCC[C@@H]1[N+](=O)[O-],C8–H20,1.09,1.31,-3.94,0.53

# COC(=O)C1=CCC[C@@H]1[N+](=O)[O-]

C1: at (2.30, -0.68, -2.50); force (0.01, -0.01, -0.01)
O2: at (1.39, -0.16, -1.52); force (-0.01, 0.01, 0.01)
C3: at (1.19, -0.96, -0.46); force (-0.02, 0.03, 0.00)
O4: at (1.74, -2.02, -0.30); force (0.01, -0.02, 0.01)
C5: at (0.20, -0.36, 0.45); force (0.02, 0.00, -0.02)
C6: at (-0.32, -0.99, 1.51); force (-0.01, -0.02, 0.01)
C7: at (-1.38, -0.17, 2.19); force (0.16, 0.11, 0.11)
C8: at (-1.21, 1.22, 1.55); force (1.92, 1.91, 2.03)
C9: at (-0.42, 0.99, 0.25); force (0.16, 0.12, 0.14)
N10: at (-1.39, 0.97, -0.92); force (-0.05, 0.06, -0.01)
O11: at (-1.39, 1.94, -1.65); force (0.01, -0.02, 0.02)
O12: at (-2.13, 0.01, -1.01); force (-0.01, -0.03, 0.00)
H13: at (2.35, 0.07, -3.28); force (0.00, 0.00, 0.00)
H14: at (3.28, -0.84, -2.05); force (-0.01, 0.00, 0.00)
H15: at (1.93, -1.63, -2.89); force (0.00, 0.01, 0.00)
H16: at (-0.03, -1.99, 1.81); force (-0.01, 0.02, 0.00)
H17: at (-2.36, -0.60, 1.97); force (-0.04, 0.02, -0.03)
H18: at (-1.26, -0.15, 3.27); force (-0.01, -0.02, -0.02)
H19: at (-2.15, 1.74, 1.38); force (0.10, 0.13, 0.12)
H20: at (-0.47, 1.97, 2.33); force (-2.22, -2.26, -2.35)
H21: at (0.27, 1.78, 0.00); force (-0.02, -0.03, -0.01)